## Geometry (calculated, gas phase, Å, at the energy minimum)

28
C11H14O3
C 1.919 3.802 -0.778
H 2.507 0.463 -0.821
O 0.499 -0.951 -1.374
H 0.021 -2.310 2.039
H 0.914 -0.280 1.248
H -2.068 -3.860 2.447
H -2.001 -0.499 -0.656
H -0.793 0.063 1.460
C -0.081 -0.508 0.865
H 3.707 2.622 -0.917
H 2.443 4.747 -0.824
H -1.124 -4.583 1.154
C -0.297 -2.008 1.038
C -0.142 2.558 -0.621
O -2.571 -1.900 0.282
H -1.218 2.529 -0.556
C -1.961 -3.918 1.363
H -0.025 4.699 -0.640
H 0.423 -0.648 -2.284
C -1.692 -2.536 0.834
C 0.534 3.774 -0.674
H -2.878 -4.310 0.934
C 0.566 1.360 -0.672
C -0.153 0.024 -0.575
O -1.460 0.224 -1.013
C 1.957 1.393 -0.773
C 2.630 2.607 -0.829
H 0.345 -2.557 0.344

Structure: CC(=O)CCC(O)(O)c1ccccc1

17
C4H9NO3
H 3.254 -0.227 0.182
H -1.677 1.632 1.347
H 0.390 1.348 -0.080
H -0.455 -1.607 1.266
H 2.563 1.145 -0.705
H -3.028 0.655 0.751
H 2.932 -0.380 -1.540
H -2.109 1.654 -0.385
C -1.128 -0.128 0.267
O -1.079 -0.891 1.433
C -2.043 1.042 0.510
C 1.216 -0.511 -0.309
H -1.008 -1.573 -0.973
C 2.571 0.061 -0.615
O -1.631 -0.854 -0.812
O 1.014 -1.725 -0.280
N 0.219 0.359 -0.057

Structure: CC(=O)NC(C)(O)O